**Calculated electron affinities of radicals (gas phase, 298.15 K, ±0.4 kcal/mol)**

radical: anion, electron affinity (kcal/mol)
CC(C)C(C)([NH])O: CC(C)C(C)([NH-])O, 34.5
CC(C)C(C)(N)[O]: CC(C)C(C)(N)[O-], 49.1